Computed conformers (isolated molecules, atoms numbered as in the SMILES, hydrogens last, from a machine-learned potential, ±0.4 kJ/mol)

**C=CCc1ccc(-c2ccncc2)cc1**

{"conformer": "1", "shape": "C1-C2-C3-C4 0°; C2-C3-C4-C5 95°; C6-C7-C8-C9 37°", "energy_above_the_lowest_kj_per_mol": 0.00}
{"conformer": "2", "shape": "C1-C2-C3-C4 119°; C2-C3-C4-C5 125°; C6-C7-C8-C9 36°", "energy_above_the_lowest_kj_per_mol": 0.19}
{"conformer": "3", "shape": "C1-C2-C3-C4 119°; C2-C3-C4-C5 99°; C6-C7-C8-C9 143°", "energy_above_the_lowest_kj_per_mol": 0.86}
{"conformer": "4", "shape": "C1-C2-C3-C4 -121°; C2-C3-C4-C5 90°; C6-C7-C8-C9 -142°", "energy_above_the_lowest_kj_per_mol": 1.34}

**C=CCc1ccc(C(=O)OC)cc1**

{"conformer": "1", "shape": "C1-C2-C3-C4 1°; C2-C3-C4-C5 89°; C6-C7-C8-O9 179°; C7-C8-O10-C11 179°", "energy_above_the_lowest_kj_per_mol": 0.00}
{"conformer": "2", "shape": "C1-C2-C3-C4 -119°; C2-C3-C4-C5 -124°; C6-C7-C8-O9 -1°; C7-C8-O10-C11 -180°", "energy_above_the_lowest_kj_per_mol": 0.33}
{"conformer": "3", "shape": "C1-C2-C3-C4 120°; C2-C3-C4-C5 123°; C6-C7-C8-O9 178°; C7-C8-O10-C11 179°", "energy_above_the_lowest_kj_per_mol": 0.38}